## Tautomeric equilibria, calculated (gas phase, 298.15 K, ±2 kJ/mol)

| tautomer A | tautomer B | ΔH (A to B) (kJ/mol) | ΔG (A to B) (kJ/mol) |
| --- | --- | --- | --- |
| COC(=O)CNC(=O)OCCl | COC(O)=CNC(=O)OCCl | 103.7 | 103.8 |
| COC(=O)CNC(=O)OCCl | COC(=O)CN=C(O)OCCl | 79.0 | 84.7 |
| COC(=O)CNC(=O)OCCl | COC(O)=CN=C(O)OCCl | 166.9 | 171.3 |